**Reaction thermochemistry, computed (isolated molecules, 298.15 K, machine-learned potential, ±0.6 kcal/mol)**

reaction	type	heat of reaction (kcal/mol)
O=Cn1cnnc1O + hydrogen peroxide, OO -> O=C(O)n1cnnc1O + water, O	oxidation of the C(=O)-H group with hydrogen peroxide	-83.3
O=Cn1cnnc1O + hydrogen cyanide, C#N -> N#CC(O)n1cnnc1O	addition of hydrogen cyanide to the carbonyl group	-2.0
O=Cn1ncnc1Br + hydrogen chloride, Cl -> O=Cn1ncnc1Cl + hydrogen bromide, Br	exchange of bromine for chlorine	0.7
O=Cn1ncnc1Br + hydrogen cyanide, C#N -> N#CC(O)n1ncnc1Br	addition of hydrogen cyanide to the carbonyl group	-5.4
O=Cn1ncnn1 + chlorine, ClCl -> O=Cn1nnc(Cl)n1 + hydrogen chloride, Cl	chlorination of the aromatic ring	-24.5
O=Cn1ncnn1 + water, O -> OC(O)n1ncnn1	hydration of the carbonyl group	-5.9
O=Cn1nncc1F + methanol, CO -> COC(O)n1nncc1F	addition of methanol to the carbonyl group	-9.6
O=Cn1nncc1F + methylamine, CN -> CN=Cn1nncc1F + water, O	imine formation with methylamine	-2.9
O=Cn1nnnc1F + hydrogen, [H][H] -> OCn1nnnc1F	hydrogenation of the C=O bond	-17.9
O=Cn1nnnc1F + hydrogen peroxide, OO -> O=C(O)n1nnnc1F + water, O	oxidation of the C(=O)-H group with hydrogen peroxide	-82.0
O=S(=O)(CCO)C1CC1 + hydrogen, [H][H] -> CCCS(=O)(=O)CCO	opening of the three-membered ring with hydrogen	-35.4
O=S(=O)(CCO)C1CC1 + hydrogen, [H][H] -> CC(C)S(=O)(=O)CCO	opening of the three-membered ring with hydrogen	-37.6
O=[N+]([O-])C1(F)CCNS1 + chlorine, ClCl -> O=[N+]([O-])C1(F)CC(Cl)NS1 + hydrogen chloride, Cl	chlorination of a saturated carbon	-28.2
O=[N+]([O-])C1(F)CCNS1 + 3 hydrogen, [H][H] -> NC1(F)CCNS1 + 2 water, O	reduction of the nitro group with hydrogen	-113.7
O=[N+]([O-])C1(S)CNCS1 + chlorine, ClCl -> O=[N+]([O-])C1(S)CNC(Cl)S1 + hydrogen chloride, Cl	chlorination of a saturated carbon	-27.1
O=[N+]([O-])C1(S)CNCS1 + hydrogen peroxide, OO -> O=[N+]([O-])C1(S)CNCS1=O + water, O	oxidation of the sulfur atom with hydrogen peroxide	-49.7